Effects of one substituent, computed (gas phase, 298.15 K, from a machine-learned potential, ±0.5 kcal/mol)

Bond dissociation enthalpy:

substituent: molecule, product, bond dissociation enthalpy (kcal/mol)
- methyl: C=CCC(C)CO, [CH2]C(C)CC=C + [OH], 94.8
- H: C=CCCCO, [CH2]CCC=C + [OH], 94.7
- hydroxy: C=CCC(O)CO, [CH2]C(O)CC=C + [OH], 96.6
- hydroxymethyl: C=CCC(CO)CO, [CH2]C(CO)CC=C + [OH], 95.5
- trifluoromethoxy: C=CCC(CO)OC(F)(F)F, [CH2]C(CC=C)OC(F)(F)F + [OH], 95.7
- 2-thienyl: C=CCC(CO)c1cccs1, [CH2]C(CC=C)c1cccs1 + [OH], 95.7
- bromo: C=CCC(Br)CO, [CH2]C(Br)CC=C + [OH], 93.4

- carboxymethyl: NCC(C=O)CCC(=O)O, NC[CH]C=O + [CH2]CC(=O)O, 81.3
- mercapto: NCC(C=O)CS, NC[CH]C=O + [CH2]S, 74.9
- silyl: NCC(C=O)C[SiH3], NC[CH]C=O + [CH2][SiH3], 78.4
- 2-thienyl: NCC(C=O)Cc1cccs1, NC[CH]C=O + [CH2]c1cccs1, 67.1
- cyclopropyl: NCC(C=O)CC1CC1, NC[CH]C=O + [CH2]C1CC1, 77.9
- tert-butyl: CC(C)(C)CC(C=O)CN, [CH2]C(C)(C)C + NC[CH]C=O, 79.6
- H: CC(C=O)CN, [CH3] + NC[CH]C=O, 81.4
- trifluoromethoxy: NCC(C=O)COC(F)(F)F, NC[CH]C=O + [CH2]OC(F)(F)F, 81.5

Deprotonation enthalpy:

substituent: molecule, product, deprotonation enthalpy (kcal/mol)
- carbamoyl: NC(=O)C(=O)CC(=O)CCO, NC(=O)C(=O)[CH-]C(=O)CCO, 326.5
- methoxycarbonyl: COC(=O)C(=O)CC(=O)CCO, COC(=O)C(=O)[CH-]C(=O)CCO, 326.8
- hydroxy: O=C(O)CC(=O)CCO, O=C(O)[CH-]C(=O)CCO, 323.0
- nitro: O=C(CCO)CC(=O)[N+](=O)[O-], O=C([CH-]C(=O)[N+](=O)[O-])CCO, 312.3
- methoxy: COC(=O)CC(=O)CCO, COC(=O)[CH-]C(=O)CCO, 334.7
- 4-(trifluoromethyl)phenyl: O=C(CCO)CC(=O)c1ccc(C(F)(F)F)cc1, O=C([CH-]C(=O)c1ccc(C(F)(F)F)cc1)CCO, 324.7
- H: O=CCC(=O)CCO, O=C[CH-]C(=O)CCO, 329.4
- difluoromethyl: O=C(CCO)CC(=O)C(F)F, O=C([CH-]C(=O)C(F)F)CCO, 323.8